Calculated bond strengths of O=C1CCC(c2ccccc2)CC1C(F)(F)F (gas phase, 298.15 K, machine-learned potential, ±0.6 kcal/mol)

bond  radicals formed                                       bond dissociation enthalpy (kcal/mol)
C-F   O=C1CCC(c2ccccc2)CC1[C](F)F + fluorine atom, [F]      126.3
C-H   O=C1CCC(c2cc[c]cc2)CC1C(F)(F)F + hydrogen atom, [H]   113.1
C-H   O=C1CCC(c2c[c]ccc2)CC1C(F)(F)F + hydrogen atom, [H]   112.7
C-H   O=C1CCC(c2[c]cccc2)CC1C(F)(F)F + hydrogen atom, [H]   112.3
C-C   O=C1CC[CH]CC1C(F)(F)F + phenyl radical, [c]1ccccc1    102.0
C-H   O=C1C[CH]C(c2ccccc2)CC1C(F)(F)F + hydrogen atom, [H]  99.4
C-H   O=C1CCC(c2ccccc2)[CH]C1C(F)(F)F + hydrogen atom, [H]  99.1
C-H   O=C1CCC(c2ccccc2)C[C]1C(F)(F)F + hydrogen atom, [H]   93.8
C-H   O=C1[CH]CC(c2ccccc2)CC1C(F)(F)F + hydrogen atom, [H]  91.8
C-H   O=C1CC[C](c2ccccc2)CC1C(F)(F)F + hydrogen atom, [H]   88.8
C-C   O=C1[CH]CC(c2ccccc2)CC1 + F[C](F)F                    88.5